Vibrations (calculated, gas phase, harmonic)

NCCO, C2H7NO

Frequencies (harmonic, cm-1): 181, 254, 326, 517, 548, 826, 892, 937, 1014, 1077, 1125, 1194, 1263, 1333, 1379, 1414, 1452, 1506, 1520, 1660, 2984, 3009, 3092, 3103, 3515, 3605, 3762
Zero-point energy: 62.2 kcal/mol
Entropy at 298.15 K (vibrations below 60 cm^-1 counted as 60): 292.2 J/(mol K)
Rotational constants (GHz): 14.611, 5.640, 4.643

Nc1ccc(CCCC(=O)O)cc1, C10H13NO2

Frequencies (harmonic, cm-1): 22, 31, 42, 79, 134, 177, 265, 268, 306, 328, 399, 407, 417, 468, 499, 520, 549, 624, 643, 653, 657, 726, 740, 801, 832, 835, 853, 868, 911, 953, 971, 1006, 1027, 1036, 1091, 1108, 1142, 1150, 1198, 1201, 1209, 1238, 1302, 1304, 1320, 1336, 1355, 1374, 1392, 1430, 1465, 1471, 1484, 1502, 1559, 1633, 1657, 1675, 1814, 3042, 3047, 3055, 3089, 3099, 3104, 3161, 3163, 3178, 3181, 3564, 3666, 3771
Zero-point energy: 136.6 kcal/mol
Entropy at 298.15 K (vibrations below 60 cm^-1 counted as 60): 464.7 J/(mol K)
Rotational constants (GHz): 1.574, 0.408, 0.363

O=C(O)CCCCF, C5H9FO2

Frequencies (harmonic, cm-1): 42, 49, 98, 146, 240, 260, 311, 461, 519, 551, 627, 658, 754, 840, 856, 942, 954, 1043, 1090, 1115, 1129, 1172, 1222, 1252, 1286, 1318, 1340, 1352, 1422, 1428, 1430, 1467, 1481, 1499, 1523, 1816, 3038, 3053, 3055, 3056, 3087, 3095, 3110, 3115, 3771
Zero-point energy: 88.7 kcal/mol
Entropy at 298.15 K (vibrations below 60 cm^-1 counted as 60): 390.0 J/(mol K)
Rotational constants (GHz): 5.804, 0.815, 0.762